Computed conformers (isolated molecules, atoms numbered as in the SMILES, hydrogens last, ±0.004 eV)

C#C[C@H](O)[C@@H](/C=C/CC)c1cc(C(F)(F)F)ccc1CC:

conformer: shape | relative energy (eV)
1: C2-C3-O4-H24 -167°; C2-C3-C5-C6 178°; C3-C5-C6-C7 -105°; C6-C7-C8-C9 -1°; C3-C5-C10-C11 -65° | 0.000
2: C2-C3-O4-H24 44°; C2-C3-C5-C6 177°; C3-C5-C6-C7 138°; C6-C7-C8-C9 -116°; C3-C5-C10-C11 -61° | 0.009
3: C2-C3-O4-H24 38°; C2-C3-C5-C6 -65°; C3-C5-C6-C7 -115°; C6-C7-C8-C9 0°; C3-C5-C10-C11 -81° | 0.018
4: C2-C3-O4-H24 -52°; C2-C3-C5-C6 -57°; C3-C5-C6-C7 -114°; C6-C7-C8-C9 -122°; C3-C5-C10-C11 -79° | 0.023
5: C2-C3-O4-H24 -35°; C2-C3-C5-C6 177°; C3-C5-C6-C7 138°; C6-C7-C8-C9 0°; C3-C5-C10-C11 -62° | 0.028

C#C[C@H](O)[C@@H](F)n1nnnc1OCCN:

1: C2-C3-O4-H18 158°; C2-C3-C5-F6 71°; C3-C5-N7-N8 109°; N10-C11-O12-C13 -23°; C11-O12-C13-C14 -65°; hydrogen bond O4-H···N15 1.93 Å | 0.000
2: C2-C3-O4-H18 176°; C2-C3-C5-F6 177°; C3-C5-N7-N8 -40°; N10-C11-O12-C13 1°; C11-O12-C13-C14 -176° | 0.013
3: C2-C3-O4-H18 174°; C2-C3-C5-F6 -180°; C3-C5-N7-N8 134°; N10-C11-O12-C13 6°; C11-O12-C13-C14 80° | 0.026
4: C2-C3-O4-H18 176°; C2-C3-C5-F6 68°; C3-C5-N7-N8 -27°; N10-C11-O12-C13 -1°; C11-O12-C13-C14 -176°; hydrogen bond O4-H···N8 2.08 Å | 0.042
5: C2-C3-O4-H18 55°; C2-C3-C5-F6 -178°; C3-C5-N7-N8 -41°; N10-C11-O12-C13 0°; C11-O12-C13-C14 -176° | 0.052

C#C[C@H](O)[C@@H](OC(F)(F)F)c1cc(OC)cc(C(C)=O)c1OC:

1: C2-C3-O4-H26 -55°; C2-C3-C5-O6 68°; C3-C5-O6-C7 -140°; C5-O6-C7-F8 65°; C3-C5-C11-C12 -96° | 0.000
2: C2-C3-O4-H26 -179°; C2-C3-C5-O6 -178°; C3-C5-O6-C7 -149°; C5-O6-C7-F8 -58°; C3-C5-C11-C12 -56° | 0.022
3: C2-C3-O4-H26 -86°; C2-C3-C5-O6 -77°; C3-C5-O6-C7 -127°; C5-O6-C7-F8 -177°; C3-C5-C11-C12 -102° | 0.041
4: C2-C3-O4-H26 -56°; C2-C3-C5-O6 72°; C3-C5-O6-C7 -145°; C5-O6-C7-F8 -177°; C3-C5-C11-C12 -72° | 0.059
5: C2-C3-O4-H26 26°; C2-C3-C5-O6 60°; C3-C5-O6-C7 -141°; C5-O6-C7-F8 -57°; C3-C5-C11-C12 -89° | 0.079

C#C[C@H](O)[C@H](n1nc(C(N)=O)nc1C#CC(C)C)C(C)(C)C:

1: C2-C3-O4-H25 48°; C2-C3-C5-N6 -56°; C3-C5-N6-N7 -58°; N7-C8-C9-N10 179°; C8-C9-N10-H27 179° | 0.000
2: C2-C3-O4-H25 48°; C2-C3-C5-N6 -56°; C3-C5-N6-N7 -57°; N7-C8-C9-N10 179°; C8-C9-N10-H27 1° | 0.007
3: C2-C3-O4-H25 173°; C2-C3-C5-N6 -155°; C3-C5-N6-N7 -46°; N7-C8-C9-N10 -180°; C8-C9-N10-H27 0°; hydrogen bond O4-H···N7 2.14 Å | 0.014
4: C2-C3-O4-H25 25°; C2-C3-C5-N6 51°; C3-C5-N6-N7 -78°; N7-C8-C9-N10 -179°; C8-C9-N10-H27 0° | 0.087
5: C2-C3-O4-H25 -37°; C2-C3-C5-N6 56°; C3-C5-N6-N7 -78°; N7-C8-C9-N10 180°; C8-C9-N10-H27 179° | 0.094

C#C[C@H](O)[C@@H](n1nc(C(N)=O)nc1C#CC(C)C)C(C)(C)C:

1: C2-C3-O4-H25 -68°; C2-C3-C5-N6 55°; C3-C5-N6-N7 48°; N7-C8-C9-N10 -180°; C8-C9-N10-H27 179°; hydrogen bond O4-H···N7 2.07 Å | 0.000
2: C2-C3-O4-H25 -69°; C2-C3-C5-N6 55°; C3-C5-N6-N7 48°; N7-C8-C9-N10 180°; C8-C9-N10-H27 179°; hydrogen bond O4-H···N7 2.06 Å | 0.009
3: C2-C3-O4-H25 57°; C2-C3-C5-N6 180°; C3-C5-N6-N7 58°; N7-C8-C9-N10 -179°; C8-C9-N10-H27 0° | 0.155

C#C[C@H](O)[C@H]1CCC[C@H](C(=O)OC)N1:

1: C2-C3-O4-H17 44°; C2-C3-C5-C6 -179°; C8-C9-C10-O11 20°; C9-C10-O12-C13 -179°; C3 on C5 equatorial; C10 on C9 axial | 0.000
2: C2-C3-O4-H17 -87°; C2-C3-C5-C6 -57°; C8-C9-C10-O11 -94°; C9-C10-O12-C13 -176°; C3 on C5 axial; C10 on C9 equatorial; hydrogen bond O4-H···N14 2.12 Å | 0.022
3: C2-C3-O4-H17 56°; C2-C3-C5-C6 60°; C8-C9-C10-O11 -111°; C9-C10-O12-C13 -178°; C3 on C5 equatorial; C10 on C9 axial | 0.074
4: C2-C3-O4-H17 -48°; C2-C3-C5-C6 -175°; C8-C9-C10-O11 -144°; C9-C10-O12-C13 176°; C3 on C5 axial; C10 on C9 equatorial | 0.077
5: C2-C3-O4-H17 36°; C2-C3-C5-C6 172°; C8-C9-C10-O11 -93°; C9-C10-O12-C13 -176°; C3 on C5 axial; C10 on C9 equatorial | 0.128